Distorted molecules, calculated positions (pm), relaxed positions (pm), forces (nN, ±0.014) and work on the way back, half of force times distance (zJ). Atoms in the order of the SMILES, hydrogens last

O=N[C@@H](CO)Cc1cccs1

20
positions, relaxed positions, forces, work
O 303.7 -225.1 71.4 292.2 -216.6 61.0 -5.162 0.705 -1.472 40
N 184.8 -229.6 29.4 173.6 -235.2 47.4 3.637 -1.236 2.339 4
C 90.2 -121.3 71.2 89.9 -111.8 57.9 1.879 3.659 -5.713 55
C 168.8 21.7 79.3 168.6 14.8 83.7 15.129 -15.765 4.099 62
O 249.2 15.1 211.4 228.9 16.7 211.5 -6.769 4.893 -0.645 73
C 0.9 -107.6 -68.2 7.4 -107.2 -71.2 7.184 -2.845 1.512 21
C -95.9 -9.2 -57.4 -102.4 -5.7 -65.9 -3.221 8.306 -2.562 36
C -104.0 113.9 -126.9 -109.4 114.3 -130.9 -0.825 2.315 -2.215 7
C -227.9 194.9 -109.2 -226.8 188.3 -99.2 3.517 -15.072 8.479 94
C -302.0 119.8 -12.2 -306.8 122.7 -10.3 -5.038 4.527 -1.071 18
S -228.6 -31.7 43.8 -240.2 -28.5 34.7 -3.059 2.837 -0.318 24
H 19.2 -145.8 148.9 23.5 -133.0 142.2 0.787 -0.228 0.990 -3
H 102.5 84.2 58.2 100.2 99.3 80.0 -7.855 10.355 -0.792 79
H 267.7 22.3 9.9 243.0 28.2 4.5 -4.960 -0.095 0.899 59
H 323.1 -39.3 202.1 302.5 -44.7 208.6 2.175 -2.241 -1.634 -22
H 79.7 -78.4 -142.5 73.0 -82.7 -155.0 -1.535 -0.912 0.407 5
H -46.6 -201.3 -90.2 -32.7 -206.9 -89.9 0.542 -1.142 -0.391 7
H -36.3 159.3 -206.6 -32.8 148.3 -199.1 -0.423 -2.302 2.099 20
H -258.2 280.6 -142.7 -250.6 285.0 -140.4 -2.102 7.506 -3.487 5
H -420.6 166.3 15.7 -401.2 154.5 30.7 6.095 -3.262 -0.524 74

Sum of the work: 656 zJ. Energy above the relaxed shape: 684 zJ

C=C(O)CO/C=C/c1cccs1

22
positions, relaxed positions, forces, work
C 304.6 -308.8 48.1 324.1 -312.2 55.0 22.811 -0.604 1.062 227
C 185.6 -287.9 56.6 192.6 -292.5 60.5 -13.573 -2.154 -3.625 -50
O 103.1 -396.0 92.0 107.2 -391.7 97.9 -3.155 4.254 1.724 8
C 123.2 -171.1 -11.8 126.7 -165.3 17.7 23.761 5.124 37.460 609
O 34.2 -143.3 104.9 24.0 -137.4 112.2 -4.642 5.689 -2.497 31
C -43.9 -21.3 83.6 -52.7 -28.3 87.3 -2.815 -1.346 1.710 20
C -44.2 69.5 -23.1 -39.7 57.7 -14.4 7.778 -10.627 3.568 96
C -109.2 190.5 -24.4 -126.0 173.1 -34.4 -1.903 -6.113 5.177 43
C -116.7 260.1 -128.8 -114.0 266.6 -133.9 -1.251 9.420 -6.038 44
C -205.9 362.0 -127.1 -213.0 368.5 -127.6 -10.008 6.158 2.698 55
C -313.0 346.6 -8.9 -298.9 350.8 -23.2 19.676 -9.424 -9.684 188
S -246.9 207.0 62.1 -260.2 210.6 67.7 -5.388 0.806 6.091 54
H 388.1 -211.7 38.9 388.9 -232.4 22.9 -4.280 -4.785 -0.629 53
H 360.1 -407.8 75.2 366.8 -407.8 81.0 -2.261 3.165 -0.436 -9
H 27.9 -343.6 138.8 24.0 -350.5 123.3 2.336 -2.683 -1.808 19
H 72.2 -174.3 -75.3 81.0 -177.5 -81.1 -19.526 -1.543 -28.388 -1
H 210.2 -89.1 27.7 199.0 -83.9 14.2 -3.489 -2.406 -4.879 46
H -129.7 -21.3 163.8 -129.1 -17.5 163.2 3.299 0.438 -2.196 2
H 36.9 30.6 -96.3 38.3 45.3 -88.1 -2.454 2.873 0.994 23
H -46.0 264.9 -197.3 -36.5 262.0 -208.9 5.173 -0.541 -5.227 56
H -220.6 455.5 -197.0 -219.9 450.6 -197.1 1.026 -3.714 2.000 9
H -384.7 403.4 3.6 -382.7 412.0 5.5 -11.110 8.014 2.924 26

Sum of the work: 1551 zJ. Energy above the relaxed shape: 1501 zJ

COC(=O)COCOCC1CCC1

29
positions, relaxed positions, forces, work
C -63.7 460.9 164.2 -60.3 472.1 160.1 2.343 12.140 -0.323 73
O -52.2 330.9 178.2 -52.7 330.7 182.0 6.042 -0.748 5.075 8
C -132.0 268.5 109.0 -137.5 258.3 107.6 -2.690 -15.611 -0.149 87
O -214.8 302.0 36.6 -215.0 305.0 28.5 -5.343 4.907 -5.341 30
C -124.3 102.3 133.0 -119.5 110.9 138.4 1.451 4.290 6.321 39
O -224.4 34.0 59.7 -209.3 29.5 68.2 2.025 -0.622 3.858 33
C -188.2 14.4 -71.8 -174.6 12.9 -67.2 17.544 7.460 8.814 134
O -49.6 -49.8 -85.9 -55.1 -56.8 -83.8 -5.120 -3.048 1.163 26
C -60.5 -198.2 -52.1 -64.8 -193.7 -46.3 -2.782 8.022 7.271 45
C 66.1 -249.0 -69.7 70.0 -258.7 -62.4 6.660 -6.606 5.677 66
C 194.5 -187.1 10.2 192.2 -196.7 9.2 -0.682 -11.817 -0.465 58
C 280.3 -235.3 -108.9 277.2 -234.6 -114.2 -3.020 9.421 -3.542 17
C 140.6 -239.3 -191.7 146.4 -243.6 -195.9 5.157 -2.913 -2.647 27
H -32.0 505.3 68.2 -40.9 495.1 55.7 -0.767 -1.663 -0.632 16
H 12.5 518.0 223.6 15.6 515.6 224.0 -1.328 -1.706 0.663 0
H -161.9 506.1 182.6 -159.0 509.0 187.1 0.144 -1.010 0.355 0
H -14.4 84.3 129.3 -15.7 83.9 117.8 -1.377 -1.475 -1.991 13
H -130.4 88.1 256.5 -137.5 95.9 244.7 -1.316 0.283 -5.142 36
H -252.5 -36.8 -108.7 -258.5 -41.2 -111.3 -12.273 -9.183 -8.295 68
H -155.8 109.0 -97.6 -160.9 109.3 -115.8 -0.632 2.952 -3.612 35
H -98.4 -212.4 59.5 -98.5 -201.2 57.5 1.545 1.033 -2.902 9
H -135.2 -241.6 -102.5 -139.4 -242.9 -109.8 -4.267 -2.302 -4.263 26
H 66.5 -360.6 -43.7 60.8 -364.2 -36.1 -0.356 2.016 0.175 -2
H 220.6 -238.1 105.2 220.7 -237.4 105.9 -0.586 0.500 -0.566 0
H 182.5 -92.7 27.4 180.5 -88.7 16.8 -0.512 9.095 0.715 15
H 354.5 -152.6 -148.2 353.0 -163.9 -147.1 -1.732 -3.418 1.136 21
H 312.2 -330.9 -107.1 323.0 -332.6 -101.9 2.567 -4.487 0.928 20
H 136.2 -324.2 -263.1 137.2 -323.5 -269.1 -0.464 1.140 0.250 -1
H 119.8 -147.9 -233.2 122.4 -148.2 -242.5 -0.235 3.348 -2.526 11

Sum of the work: 908 zJ. Energy above the relaxed shape: 881 zJ

C1=CC1Cc1ccccc1

20
positions, relaxed positions, forces, work
C 131.6 -213.5 31.2 135.2 -210.5 30.3 -0.535 0.374 -5.008 2
C 84.6 -223.9 -94.3 90.0 -218.2 -90.9 9.441 6.128 11.370 62
C 192.1 -117.4 -75.6 193.5 -112.0 -67.0 1.873 -1.731 2.269 6
C 159.7 30.3 -58.6 159.0 36.8 -63.6 -4.599 -3.558 -10.391 16
C 35.0 72.0 -6.4 21.0 65.0 -12.2 -12.508 -1.423 -6.669 112
C -100.6 69.8 -87.1 -88.1 68.6 -99.0 29.434 -3.777 -14.631 273
C -214.6 83.6 -53.5 -216.9 89.1 -50.9 -20.069 2.561 -5.794 23
C -243.8 105.7 69.3 -238.6 106.0 85.4 2.475 0.024 17.180 145
C -132.1 95.5 167.8 -130.7 102.3 173.0 -8.735 3.133 2.923 12
C -10.3 84.7 115.5 -2.1 81.8 124.3 11.493 -0.477 10.872 96
H 132.5 -245.6 134.2 133.2 -245.2 131.9 -0.099 0.063 -0.369 0
H 26.5 -266.0 -155.2 23.7 -263.8 -162.0 -7.135 -5.070 -7.546 30
H 305.7 -134.8 -104.7 294.4 -130.0 -103.5 -4.010 0.406 0.486 24
H 175.9 84.8 -156.5 169.5 77.1 -164.5 -1.028 -1.423 0.337 7
H 224.0 80.6 -13.3 232.6 88.0 -1.1 9.984 5.443 7.771 110
H -61.9 52.9 -222.6 -71.6 55.8 -205.2 -2.520 0.797 6.332 68
H -299.5 95.8 -129.4 -300.2 92.2 -119.7 2.057 -0.901 1.419 8
H -334.3 112.2 124.1 -338.7 122.0 123.0 -1.986 0.494 -0.965 7
H -149.7 117.6 292.8 -146.7 115.7 279.1 0.730 -1.365 -6.539 47
H 86.6 79.8 200.2 81.7 79.2 192.9 -4.263 0.304 -3.046 21

Sum of the work: 1071 zJ. Energy above the relaxed shape: 1114 zJ

CC(=O)N[C@@H]1N[C@H]1Oc1ccccc1

26
positions, relaxed positions, forces, work
C -345.5 146.2 -196.1 -350.7 144.9 -194.9 -2.695 -2.248 0.790 9
C -246.6 67.0 -104.2 -252.9 72.0 -106.4 -2.751 3.866 -2.895 22
O -189.3 -28.2 -149.5 -193.0 -27.7 -143.4 0.886 -1.495 0.796 0
N -229.4 121.9 19.8 -234.1 124.6 17.3 -6.833 1.393 -9.904 30
C -152.8 67.0 102.2 -142.3 68.5 110.5 13.041 -4.692 14.145 124
N -93.6 168.3 210.2 -96.6 166.3 209.0 -6.184 1.532 4.936 5
C -8.0 117.8 127.1 -1.1 111.9 115.1 5.749 -7.261 -5.208 73
O 96.0 25.6 179.1 92.5 27.3 172.7 -5.727 3.808 1.666 8
C 161.0 -51.4 94.5 164.1 -53.3 86.6 -0.957 -1.410 -7.162 28
C 115.8 -92.6 -48.6 119.0 -87.7 -40.2 -7.810 9.631 12.046 62
C 201.1 -162.3 -112.9 198.2 -171.4 -118.7 -4.108 -3.311 -9.622 49
C 311.8 -211.7 -63.7 319.2 -220.3 -71.4 11.967 -5.534 0.757 65
C 368.7 -179.9 61.5 362.1 -185.2 56.4 -22.527 11.021 -8.392 67
C 281.2 -89.7 139.4 285.1 -101.4 135.6 6.074 -4.529 -0.189 39
H -420.7 67.6 -239.4 -417.6 72.0 -239.7 2.698 2.347 0.674 9
H -291.1 200.8 -272.6 -295.1 193.1 -275.2 0.104 -0.643 -0.363 3
H -411.0 220.1 -145.9 -408.6 219.8 -141.5 0.888 -0.606 0.213 2
H -269.7 207.1 38.8 -280.2 209.6 44.7 -1.905 3.037 0.735 16
H -157.8 -33.4 146.7 -163.0 -32.9 142.4 -1.196 0.652 -0.823 5
H -86.9 130.7 306.2 -83.1 121.8 299.1 -0.386 0.171 -1.400 3
H 33.6 172.0 48.1 38.3 180.0 40.6 1.184 1.981 -1.556 17
H 7.6 -54.0 -73.3 23.2 -53.7 -76.9 4.012 -1.878 -0.243 31
H 156.4 -194.5 -210.9 163.3 -198.8 -217.1 1.999 0.071 0.986 4
H 374.2 -282.3 -135.2 379.6 -285.2 -133.2 -2.023 2.227 2.594 -6
H 440.3 -219.9 93.8 456.2 -222.6 94.2 16.892 -8.770 7.491 148
H 314.1 -68.7 240.4 317.0 -72.2 234.6 -0.392 0.635 -0.075 -1

Sum of the work: 809 zJ. Energy above the relaxed shape: 765 zJ